Calculated conformers (isolated molecules, atoms numbered as in the SMILES, hydrogens last, machine-learned potential, ±0.1 kcal/mol):

CC(C)[C@H]1O[C@@H]1F

conformer,shape,ΔE (kcal/mol)
1,C1-C2-C4-O5 71°,0.00
2,C1-C2-C4-O5 -171°,0.64

NC[C@H]1O[C@H]1C=O

conformer,shape,ΔE (kcal/mol)
1,H8-N1-C2-C3 69°; N1-C2-C3-O4 -39°; O4-C5-C6-O7 177°,0.00
2,H8-N1-C2-C3 175°; N1-C2-C3-O4 82°; O4-C5-C6-O7 -163°,0.25
3,H8-N1-C2-C3 -56°; N1-C2-C3-O4 74°; O4-C5-C6-O7 -160°,0.49
4,H8-N1-C2-C3 71°; N1-C2-C3-O4 -161°; O4-C5-C6-O7 -164°,0.72
5,H8-N1-C2-C3 180°; N1-C2-C3-O4 -134°; O4-C5-C6-O7 -150°,1.93

NC[C@H]1O[C@@H]1C=O

conformer,shape,ΔE (kcal/mol)
1,H8-N1-C2-C3 -177°; N1-C2-C3-O4 -42°; O4-C5-C6-O7 156°,0.00
2,H8-N1-C2-C3 175°; N1-C2-C3-O4 80°; O4-C5-C6-O7 154°,0.38
3,H8-N1-C2-C3 -56°; N1-C2-C3-O4 74°; O4-C5-C6-O7 154°,0.56
4,H8-N1-C2-C3 72°; N1-C2-C3-O4 -163°; O4-C5-C6-O7 154°,0.91
5,H8-N1-C2-C3 -62°; N1-C2-C3-O4 -161°; O4-C5-C6-O7 155°,1.15

CC(=O)CC/C(O)=C/C1CC1

conformer,shape,ΔE (kcal/mol)
1,C1-C2-C4-C5 -168°; C2-C4-C5-C6 -79°; C4-C5-C6-O7 68°; C5-C6-O7-H19 -4°; C6-C8-C9-C10 -146°; hydrogen bond O7-H···O3 1.84 Å,0.00
2,C1-C2-C4-C5 169°; C2-C4-C5-C6 79°; C4-C5-C6-O7 -68°; C5-C6-O7-H19 3°; C6-C8-C9-C10 35°; hydrogen bond O7-H···O3 1.83 Å,1.59

CC(=O)CC/C(O)=C\C1CC1

conformer,shape,ΔE (kcal/mol)
1,C1-C2-C4-C5 -168°; C2-C4-C5-C6 -80°; C4-C5-C6-O7 71°; C5-C6-O7-H19 -7°; C6-C8-C9-C10 -142°; hydrogen bond O7-H···O3 1.85 Å,0.00
2,C1-C2-C4-C5 -167°; C2-C4-C5-C6 -81°; C4-C5-C6-O7 67°; C5-C6-O7-H19 -2°; C6-C8-C9-C10 129°; hydrogen bond O7-H···O3 1.84 Å,0.23
3,C1-C2-C4-C5 -171°; C2-C4-C5-C6 -79°; C4-C5-C6-O7 72°; C5-C6-O7-H19 -7°; C6-C8-C9-C10 -62°; hydrogen bond O7-H···O3 1.85 Å,0.34
4,C1-C2-C4-C5 175°; C2-C4-C5-C6 76°; C4-C5-C6-O7 -78°; C5-C6-O7-H19 12°; C6-C8-C9-C10 133°; hydrogen bond O7-H···O3 1.87 Å,0.39
5,C1-C2-C4-C5 -172°; C2-C4-C5-C6 -76°; C4-C5-C6-O7 77°; C5-C6-O7-H19 -13°; C6-C8-C9-C10 91°; hydrogen bond O7-H···O3 1.86 Å,0.66

CCN1C[C@H](CB(O)O)[C@](S)(C(=O)OC)S1

conformer,shape,ΔE (kcal/mol)
1,C1-C2-N3-C4 171°; C4-C5-C6-B7 -179°; C5-C6-B7-O8 -80°; C6-B7-O8-H27 177°; C6-B7-O9-H28 -6°; hydrogen bond O9-H···O13 2.07 Å,0.00
2,C1-C2-N3-C4 -72°; C4-C5-C6-B7 68°; C5-C6-B7-O8 19°; C6-B7-O8-H27 178°; C6-B7-O9-H28 -177°,4.84
3,C1-C2-N3-C4 -171°; C4-C5-C6-B7 174°; C5-C6-B7-O8 96°; C6-B7-O8-H27 -15°; C6-B7-O9-H28 0°; hydrogen bond O8-H···O13 2.02 Å,5.29
4,C1-C2-N3-C4 -69°; C4-C5-C6-B7 174°; C5-C6-B7-O8 -87°; C6-B7-O8-H27 0°; C6-B7-O9-H28 -15°; hydrogen bond O9-H···O13 2.03 Å,5.58
5,C1-C2-N3-C4 61°; C4-C5-C6-B7 172°; C5-C6-B7-O8 -86°; C6-B7-O8-H27 178°; C6-B7-O9-H28 -8°,6.84